Bond strengths of CC(Cc1ccncc1)OC(=O)CCl, computed (isolated molecules, 298.15 K, ±0.03 eV):

bond	radicals formed	bond dissociation enthalpy (eV)
C-Cl	[CH2]C(=O)OC(C)Cc1ccncc1 + chlorine atom ([Cl])	3.299
C-C	C[CH]OC(=O)CCl + [CH2]c1ccncc1	3.409
C-C	CC(Cc1ccncc1)O[C]=O + [CH2]Cl	3.791
C-H	CC([CH]c1ccncc1)OC(=O)CCl + hydrogen atom ([H])	3.940
C-C	methyl radical ([CH3]) + O=C(CCl)O[CH]Cc1ccncc1	3.947
C-H	CC(Cc1ccncc1)OC(=O)[CH]Cl + hydrogen atom ([H])	3.960
C-O	C[CH]Cc1ccncc1 + [O]C(=O)CCl	3.991
C-H	C[C](Cc1ccncc1)OC(=O)CCl + hydrogen atom ([H])	4.291
C-O	CC([O])Cc1ccncc1 + O=[C]CCl	4.331
C-H	[CH2]C(Cc1ccncc1)OC(=O)CCl + hydrogen atom ([H])	4.471
C-C	[CH2]C(C)OC(=O)CCl + [c]1ccncc1	4.504
C-H	CC(Cc1c[c]ncc1)OC(=O)CCl + hydrogen atom ([H])	4.651
C-H	CC(Cc1[c]cncc1)OC(=O)CCl + hydrogen atom ([H])	4.909